## Computed tautomeric equilibria (gas phase, 298.15 K, machine-learned potential, ±0.4 kcal/mol)

tautomer A	tautomer B	ΔH (A to B) (kcal/mol)	ΔG (A to B) (kcal/mol)	B at equilibrium (%)
CS(=O)(=O)c1nc[nH]n1	CS(=O)(=O)c1ncn[nH]1	-1.2	-1.3	91
CS(=O)(=O)c1nnc[nH]1	CS(=O)(=O)c1ncn[nH]1	-4.4	-4.3	>99